# Reaction enthalpies from bond strengths, calculated (isolated molecules, 298.15 K, bond dissociation enthalpies in kJ/mol, from a machine-learned potential, ±2 kJ/mol)

CCCCCN(C)C + CCl -> CCC(C)CCN(C)C + Cl; broken C-H in CCCCCN(C)C 413.4, C-Cl in CCl 349.7; formed C-C in CCC(C)CCN(C)C 367.6, H-Cl in Cl 431.1; ΔH 763.1 - 798.7 = -35.6 kJ/mol